Conformers of NN[C@]1([N+](=O)[O-])CCS[C@@H](F)C1 (calculated, isolated molecules, atoms numbered as in the SMILES, hydrogens last, from a machine-learned potential, ±0.4 kJ/mol):

| conformer | shape | ΔE (kJ/mol) |
| --- | --- | --- |
| 1 | H13-N1-N2-C3 -92°; N1-N2-C3-N4 54°; N2-C3-N4-O5 -127°; N2 on C3 equatorial; N4 on C3 axial; F11 on C10 axial | 0.00 |
| 2 | H13-N1-N2-C3 152°; N1-N2-C3-N4 62°; N2-C3-N4-O5 19°; N2 on C3 axial; N4 on C3 equatorial; F11 on C10 equatorial | 0.43 |
| 3 | H13-N1-N2-C3 -85°; N1-N2-C3-N4 -62°; N2-C3-N4-O5 -99°; N2 on C3 equatorial; N4 on C3 axial; F11 on C10 axial; hydrogen bond N1-H···O6 2.15 Å | 6.94 |
| 4 | H13-N1-N2-C3 -42°; N1-N2-C3-N4 61°; N2-C3-N4-O5 14°; N2 on C3 axial; N4 on C3 equatorial; F11 on C10 equatorial | 9.68 |
| 5 | H13-N1-N2-C3 -85°; N1-N2-C3-N4 180°; N2-C3-N4-O5 -115°; N2 on C3 equatorial; N4 on C3 axial; F11 on C10 axial | 24.98 |